# Calculated proton affinities (isolated molecules, 298.15 K, ±1.9 kJ/mol)

## NNc1nn[nH]c1S

ion formed: atom | proton affinity (kJ/mol)
NNc1[nH+]n[nH]c1S: N | 935.1
NNc1n[nH+][nH]c1S: N | 881.5
[NH3+]Nc1nn[nH]c1S: N | 879.9
N[NH2+]c1nn[nH]c1S: N | 860.1

## O=Cc1ccnc(S)c1

O=Cc1cc[nH+]c(S)c1: N | 897.7
[OH+]=Cc1ccnc(S)c1: O | 788.3
O=Cc1ccnc([SH2+])c1: S | 765.7

## ON=Cc1nn[nH]n1

ON=Cc1n[nH]n[nH+]1: N | 860.8
O[NH+]=Cc1nn[nH]n1: N | 854.8
ON=Cc1nn[nH][nH+]1: N | 801.4
ON=Cc1n[nH][nH+]n1: N | 778.4